Bonds broken and formed (computed, gas phase, 298.15 K, bond dissociation enthalpies in kJ/mol, ±1.9 kJ/mol):

CSCC(Br)=NO + F (hydrogen fluoride) -> CSCF + ON=CBr
Broken: C-C in CSCC(Br)=NO 386, F-H in F (hydrogen fluoride) 570
Formed: C-F in CSCF 438, C-H in ON=CBr 447
ΔH = 956 - 885 = 71 kJ/mol